## Bond strengths of COC=CC1CO1 (computed, gas phase, 298.15 K, ±0.4 kcal/mol)

bond,radicals formed,bond dissociation enthalpy (kcal/mol)
C-H,COC=[C]C1CO1 + hydrogen atom ([H]),110.7
C-H,CO[C]=CC1CO1 + hydrogen atom ([H]),109.3
C-C,[CH]=COC + [CH]1CO1,108.0
C-H,COC=CC1[CH]O1 + hydrogen atom ([H]),103.8
C-O,methoxy radical (C[O]) + [CH]=CC1CO1,101.0
C-H,[CH2]OC=CC1CO1 + hydrogen atom ([H]),98.0
C-H,COC=C[C]1CO1 + hydrogen atom ([H]),94.9
C-O,methyl radical ([CH3]) + [O]C=CC1CO1,61.1